# Isomers of C13H24N4O5S (computed, isolated molecules, 298.15 K, ±0.3 kcal/mol)

isomer,ΔH relative to the lowest isomer listed (kcal/mol)
COC(=O)[C@@H]1[C@H]2CNCC[C@@H]2N[C@H]1S(=O)(=O)N[C@@H]1CN[C@H](O)C1,0.0
COC(=O)[C@@H]1[C@@H]2CNCC[C@H]2N[C@H]1S(=O)(=O)N[C@@H]1CN[C@@H](O)C1,2.2
COC(=O)[C@@H]1[C@@H]2CNCC[C@@H]2N[C@H]1S(=O)(=O)N[C@@H]1CN[C@H](O)C1,2.8
COC(=O)[C@@H]1[C@@H]2CNCC[C@@H]2N[C@@H]1S(=O)(=O)N[C@@H]1CN[C@H](O)C1,3.0